## Calculated vibrations (gas phase, harmonic)

### C=C[C@H](N/C=C/C1CCC1)[S@](C)=O, C10H17NOS

Vibrational wavenumbers, cm⁻¹: 33, 45, 61, 75, 100, 112, 148, 181, 216, 222, 246, 268, 304, 325, 349, 406, 417, 443, 490, 568, 615, 660, 700, 723, 784, 799, 826, 865, 911, 915, 936, 946, 947, 950, 967, 971, 996, 1023, 1037, 1065, 1092, 1114, 1153, 1195, 1200, 1213, 1226, 1252, 1254, 1255, 1268, 1282, 1305, 1308, 1327, 1333, 1343, 1407, 1455, 1461, 1473, 1481, 1491, 1516, 1528, 1685, 1717, 2967, 3045, 3047, 3050, 3056, 3066, 3111, 3114, 3130, 3141, 3157, 3161, 3163, 3168, 3174, 3240, 3498
Zero-point energy: 160.5 kcal/mol
Entropy at 298.15 K (vibrations below 60 cm^-1 counted as 60): 511.7 J/(mol K)
Rotational constants (GHz): 1.509, 0.285, 0.264

### C=C[C@H](N/C=C\C1CCC1)[S@](C)=O, C10H17NOS

Vibrational wavenumbers, cm⁻¹: 18, 32, 46, 60, 79, 109, 148, 180, 193, 222, 248, 281, 293, 338, 364, 393, 425, 457, 538, 562, 643, 694, 709, 746, 783, 791, 802, 822, 908, 916, 937, 947, 953, 957, 963, 968, 984, 1027, 1039, 1045, 1082, 1111, 1134, 1195, 1202, 1205, 1235, 1247, 1255, 1259, 1271, 1285, 1288, 1323, 1329, 1355, 1364, 1436, 1455, 1468, 1473, 1482, 1491, 1514, 1520, 1689, 1707, 3042, 3051, 3053, 3057, 3067, 3068, 3112, 3118, 3132, 3146, 3147, 3150, 3159, 3172, 3191, 3241, 3515
Zero-point energy: 160.7 kcal/mol
Entropy at 298.15 K (vibrations below 60 cm^-1 counted as 60): 514.1 J/(mol K)
Rotational constants (GHz): 1.308, 0.373, 0.314

### COC[C@H](N=O)C(F)(F)F, C4H6F3NO2

Vibrational wavenumbers, cm⁻¹: 55, 60, 77, 91, 129, 214, 229, 278, 328, 338, 384, 445, 546, 566, 607, 707, 863, 900, 1004, 1062, 1118, 1170, 1174, 1192, 1216, 1251, 1266, 1291, 1327, 1372, 1431, 1483, 1502, 1511, 1528, 1606, 3003, 3007, 3048, 3067, 3102, 3155
Zero-point energy: 69.6 kcal/mol
Entropy at 298.15 K (vibrations below 60 cm^-1 counted as 60): 430.9 J/(mol K)
Rotational constants (GHz): 1.913, 0.905, 0.710

### CS(=O)(=O)c1c(N)cccc1C/C=C\C(N)=O, C11H14N2O3S

Vibrational wavenumbers, cm⁻¹: 24, 39, 64, 77, 84, 119, 146, 191, 218, 223, 234, 263, 294, 300, 320, 341, 370, 391, 419, 453, 476, 494, 511, 535, 542, 547, 571, 601, 626, 682, 688, 730, 749, 786, 801, 818, 830, 864, 908, 946, 978, 979, 1000, 1004, 1022, 1042, 1066, 1099, 1130, 1150, 1178, 1195, 1208, 1280, 1284, 1315, 1328, 1335, 1348, 1352, 1363, 1457, 1458, 1468, 1486, 1493, 1506, 1624, 1627, 1635, 1663, 1692, 1745, 3054, 3106, 3155, 3162, 3164, 3170, 3173, 3184, 3194, 3208, 3534, 3611, 3658, 3751
Zero-point energy: 154.3 kcal/mol
Entropy at 298.15 K (vibrations below 60 cm^-1 counted as 60): 544.3 J/(mol K)
Rotational constants (GHz): 0.752, 0.271, 0.219